## Reaction energies (calculated, isolated molecules, 298.15 K, ±3 kJ/mol)

reaction: ΔH (kJ/mol); Gibbs energy of reaction (kJ/mol); log10 K
O=CCCCc1ccco1 + O[N+](=O)[O-] → O=CCCCc1cc([N+](=O)[O-])co1 + O: -115.5; -109.1; 19.1
O=CCCCc1ccco1 + ClCl → O=CCCCc1cc(Cl)co1 + Cl: -109.8; -107.4; 18.8
O=CCCCc1ccco1 + C → C=O + CCCCc1ccco1: 49.6; 42.0; -7.4
O=CCCCc1ccco1 + ClCl → O=CCC(Cl)Cc1ccco1 + Cl: -124.4; -121.0; 21.2
O=CCCCc1ccco1 + CO → COC(O)CCCc1ccco1: -45.3; 8.7; -1.5
O=CCCCc1ccco1 + CN → CN=CCCCc1ccco1 + O: -16.6; -11.3; 2.0
O=CCCCc1ccco1 + [H][H] → OCCCCc1ccco1: -66.4; -27.3; 4.8
O=CCCCc1ccco1 + NO → ON=CCCCc1ccco1 + O: -50.9; -45.2; 7.9
O=CCCCc1cccs1 + ClCl → O=CCCCc1ccc(Cl)s1 + Cl: -106.7; -104.7; 18.3
O=CCCCc1cccs1 + O[N+](=O)[O-] → O=CCCCc1cc([N+](=O)[O-])cs1 + O: -120.6; -114.1; 20.0
O=CCCCc1cccs1 + ClCl → O=CCCC(Cl)c1cccs1 + Cl: -123.4; -120.8; 21.2
O=CCCCc1cccs1 + ClCl → O=CCCCc1cc(Cl)cs1 + Cl: -116.5; -113.9; 20.0
O=CCCCc1cccs1 + O → OC(O)CCCc1cccs1: -26.1; 22.8; -4.0
O=CCCCc1cccs1 + C → CCCC=O + Cc1cccs1: 16.2; 3.0; -0.5
O=CCCCc1cccs1 + [H][H] → OCCCCc1cccs1: -65.5; -29.9; 5.2
O=CCCCc1cccs1 + O[N+](=O)[O-] → O=CCCCc1sccc1[N+](=O)[O-] + O: -122.2; -114.1; 20.0
O=NOCCCCO + ClCl → O=NOCCCC(O)Cl + Cl: -143.7; -139.4; 24.4
O=NOCCCCO + C → CCCCON=O + CO: 24.3; 15.7; -2.8
O=NOCCCCO + C → CCCCO + CON=O: 26.8; 15.3; -2.7
O=NOCCCCO → C=CCCON=O + O: 37.7; -9.7; 1.7
O=NOCCCCO → O=CCCCON=O + [H][H]: 67.8; 32.7; -5.7
O=NOCCCCO + O → OCCCCO + O=NO: 19.5; 18.5; -3.2
O=NOCCCCO + ClCl → O=NOC(Cl)CCCO + Cl: -131.3; -129.1; 22.6
O=P(O)(O)OCCCF + ClCl → O=P(O)(O)OCCC(F)Cl + Cl: -125.3; -125.9; 22.1
O=P(O)(O)OCCCF + ClCl → O=P(O)(O)OCC(Cl)CF + Cl: -117.5; -115.4; 20.2
O=P(O)(O)OCCCF + C → CCCF + COP(=O)(O)O: 28.2; 13.3; -2.3
O=P(O)(O)OCCCF + C → CCF + CCOP(=O)(O)O: 13.5; -0.8; 0.1
O=P(O)(O)OCCCF + O → O=P(O)(O)O + OCCCF: 17.5; 8.8; -1.5